**Computed acidities (gas phase, 298.15 K, from a machine-learned potential, ±0.02 eV)**

O=C(F)CC(F)(F)F:

ion formed,atom,deprotonation enthalpy (eV)
O=C(F)[CH-]C(F)(F)F,C,14.703

O=C(O)CC=CO:

ion formed,atom,deprotonation enthalpy (eV)
O=C([O-])CC=CO,O,14.355
O=C(O)CC=C[O-],O,14.386
O=C(O)[CH-]C=CO,C,15.142

COOC(=O)CC1CC1:

ion formed,atom,deprotonation enthalpy (eV)
COOC(=O)[CH-]C1CC1,C,15.789

CS(=O)(=O)C1COO1:

ion formed,atom,deprotonation enthalpy (eV)
[CH2-]S(=O)(=O)C1COO1,C,15.447

C#CC=COCF:

ion formed,atom,deprotonation enthalpy (eV)
[C-]#CC=COCF,C,15.998

NCOCC(=O)O:

ion formed,atom,deprotonation enthalpy (eV)
NCOCC(=O)[O-],O,14.587
NCO[CH-]C(=O)O,C,15.758

C=C(O)CCN:

ion formed,atom,deprotonation enthalpy (eV)
C=C([O-])CCN,O,15.372

COc1ccc(N)s1:

ion formed,atom,deprotonation enthalpy (eV)
COc1ccc([NH-])s1,N,15.765

CC(=O)OC(C)(N)C#N:

ion formed,atom,deprotonation enthalpy (eV)
[CH2-]C(=O)OC(C)(N)C#N,C,15.534

CN1CCOC(C=O)C1:

ion formed,atom,deprotonation enthalpy (eV)
CN1CCO[C-](C=O)C1,C,15.757